Electron affinities of radicals (calculated, gas phase, 298.15 K, machine-learned potential, ±0.6 kcal/mol):

| radical | anion | electron affinity (kcal/mol) |
| --- | --- | --- |
| [C]#CC1CCCC(P(=O)(OC)OC)C1 | [C-]#CC1CCCC(P(=O)(OC)OC)C1 | 72.3 |
| [C]#CC1CCCC(P(C)(C)=O)C1 | [C-]#CC1CCCC(P(C)(C)=O)C1 | 74.7 |